Computed proton affinities of C1CC2NCOC2C1 (isolated molecules, 298.15 K, ±1.9 kJ/mol)

| ion formed | atom | proton affinity (kJ/mol) |
| --- | --- | --- |
| C1CC2[NH2+]COC2C1 | N | 926 |
| C1CC2NC[OH+]C2C1 | O | 813 |